Calculated isomers (isolated molecules, 298.15 K, ±0.9 kJ/mol)

C6H8N2O4

isomer,enthalpy above the lowest of these (kJ/mol)
NC(=O)CC(=O)/C=C/C[N+](=O)[O-],0.0
NC(=O)CC(=O)/C=C\C[N+](=O)[O-],1.0

C7H12OS

isomer,enthalpy above the lowest of these (kJ/mol)
C1C[C@@H]2CCS[C@@H]2CO1,0.0
C1C[C@@H]2CCS[C@H]2CO1,26.4